Conformers (computed, isolated molecules, atoms numbered as in the SMILES, hydrogens last, from a machine-learned potential, ±0.1 kcal/mol)

CS(=O)(=O)c1csc(C(=O)O)n1

conformer: shape | ΔE (kcal/mol)
- 1: C1-S2-C5-C6 120°; S7-C8-C9-O10 -2°; C8-C9-O11-H17 -1°; hydrogen bond O11-H···N12 2.16 Å | 0.00
- 2: C1-S2-C5-C6 128°; S7-C8-C9-O10 1°; C8-C9-O11-H17 -179° | 1.02
- 3: C1-S2-C5-C6 -130°; S7-C8-C9-O10 176°; C8-C9-O11-H17 180° | 2.05
- 4: C1-S2-C5-C6 -180°; S7-C8-C9-O10 0°; C8-C9-O11-H17 0°; hydrogen bond O11-H···N12 2.16 Å | 2.55
- 5: C1-S2-C5-C6 180°; S7-C8-C9-O10 179°; C8-C9-O11-H17 180° | 3.63

CS(=O)(=O)c1csc(O)n1

- 1: C1-S2-C5-C6 -180°; S7-C8-O9-H15 180° | 0.00
- 2: C1-S2-C5-C6 179°; S7-C8-O9-H15 0° | 3.38

CS(=O)(=O)c1nc(-c2ccccc2)cs1

- 1: C1-S2-C5-N6 56°; N6-C7-C8-C9 19° | 0.00
- 2: C1-S2-C5-N6 -55°; N6-C7-C8-C9 171° | 0.05

CS(=O)(=O)c1nc(C=O)cs1

- 1: C1-S2-C5-N6 55°; N6-C7-C8-O9 -179° | 0.00
- 2: C1-S2-C5-N6 1°; N6-C7-C8-O9 0° | 2.92

CSc1csc(C(=O)O)n1

- 1: C1-S2-C3-C4 -179°; S5-C6-C7-O8 0°; C6-C7-O9-H15 0°; hydrogen bond O9-H···N10 2.12 Å | 0.00
- 2: C1-S2-C3-C4 180°; S5-C6-C7-O8 0°; C6-C7-O9-H15 -180° | 1.38
- 3: C1-S2-C3-C4 -180°; S5-C6-C7-O8 180°; C6-C7-O9-H15 180° | 2.17

CSc1csc(C(C)C)n1

- 1: C1-S2-C3-C4 -146°; S5-C6-C7-C8 124° | 0.00
- 2: C1-S2-C3-C4 -151°; S5-C6-C7-C8 -128° | 0.05
- 3: C1-S2-C3-C4 179°; S5-C6-C7-C8 119° | 0.20
- 4: C1-S2-C3-C4 -143°; S5-C6-C7-C8 -51° | 0.29
- 5: C1-S2-C3-C4 144°; S5-C6-C7-C8 63° | 0.34